**Reaction enthalpies from bond strengths, calculated (gas phase, 298.15 K, bond dissociation enthalpies in kJ/mol, ±1.9 kJ/mol)**

C#CCCOC=O + Br (hydrogen bromide) → C#CBr (bromoacetylene) + CCOC=O; broken C-C in C#CCCOC=O 524.7, Br-H in Br (hydrogen bromide) 364.7; formed C-Br in C#CBr (bromoacetylene) 398.6, C-H in CCOC=O 430.7; ΔH 889.4 - 829.3 = 60.1 kJ/mol